Computed geometry and vibrations (isolated molecules, Å, at the energy minimum)

C[C@@H](Br)CC[S@@](C)=O, C5H11BrOS:

19
C5H11BrOS
H 2.95 -1.32 0.16
S -1.27 0.10 1.27
O -1.24 -1.32 1.73
H -3.51 -0.17 0.53
H 0.60 -0.70 -1.81
C -2.99 0.58 1.12
H 1.45 0.57 0.82
H -3.05 1.56 0.65
Br 1.65 2.03 -1.15
H 3.13 -0.60 -1.45
C 0.46 -0.54 -0.74
H -1.69 -0.58 -0.95
H -1.01 1.07 -0.89
C 2.95 -0.38 -0.40
C -0.92 0.05 -0.50
H 3.76 0.25 -0.04
H -3.39 0.62 2.13
H 0.51 -1.51 -0.25
C 1.61 0.30 -0.22

Frequencies (harmonic, cm-1): 30, 46, 99, 164, 212, 228, 245, 278, 303, 354, 362, 379, 519, 552, 652, 706, 813, 900, 940, 958, 977, 1004, 1068, 1099, 1112, 1145, 1161, 1228, 1275, 1318, 1336, 1348, 1409, 1418, 1444, 1456, 1475, 1475, 1495, 1503, 3036, 3040, 3043, 3047, 3086, 3104, 3116, 3120, 3142, 3149, 3159
Zero-point energy: 409.9 kJ/mol
Entropy at 298.15 K (vibrations below 60 cm^-1 counted as 60): 428.7 J/(mol K)
Rotational constants (GHz): 2.110, 0.560, 0.481

C[C@@H](Br)CC[S@](C)=O, C5H11BrOS:

19
C5H11BrOS
C 0.35 -0.14 -3.38
C -0.76 0.23 1.69
H -0.45 -0.88 -3.33
H 0.08 -1.02 3.21
H 0.78 -0.94 0.82
H -1.60 -0.42 1.45
S 1.29 -0.21 -1.85
Br -1.51 2.04 1.56
H 1.15 0.78 0.90
C 0.36 0.06 0.68
H 0.51 0.69 3.37
O 1.61 -1.64 -1.61
H 1.04 -0.39 -4.18
H -0.42 1.20 -0.99
H -0.89 -0.52 -0.99
H -0.05 0.86 -3.52
C -0.30 -0.00 3.11
C -0.09 0.19 -0.76
H -1.11 0.14 3.82

Frequencies (harmonic, cm-1): 37, 61, 104, 127, 192, 214, 240, 261, 302, 339, 368, 402, 452, 561, 702, 728, 780, 917, 943, 957, 971, 1022, 1070, 1105, 1121, 1124, 1175, 1233, 1264, 1328, 1332, 1342, 1403, 1419, 1449, 1458, 1476, 1485, 1495, 1504, 3030, 3038, 3040, 3043, 3079, 3099, 3113, 3120, 3142, 3149, 3160
Zero-point energy: 409.6 kJ/mol
Entropy at 298.15 K (vibrations below 60 cm^-1 counted as 60): 433.3 J/(mol K)
Rotational constants (GHz): 2.327, 0.465, 0.402

CC[C@@H]1CCC[C@@](O)([C@@H](O)NCc2nnsn2)[C@@H]1N, C11H21N5O2S:

40
C11H21N5O2S
C 1.25 0.71 -0.64
C -1.02 -0.11 4.13
S 0.40 -1.34 -6.54
H -2.03 -0.21 -3.14
H 1.34 0.56 -1.72
H -0.79 -2.07 -2.16
H -1.45 -1.07 3.84
H 2.38 0.91 1.89
H 1.58 1.73 -0.42
C 0.52 -0.17 2.08
O -0.96 1.66 -0.88
H 1.05 -0.69 4.08
N 0.13 -0.27 -5.36
H -0.89 2.40 -0.26
N -0.29 -2.64 -5.78
C -0.22 0.62 -0.25
H 0.80 2.43 1.70
H -1.43 0.58 1.51
H 0.17 -1.18 1.87
C 0.40 0.04 3.59
H 3.15 -0.18 -0.18
H -2.49 0.35 -0.77
O -2.30 -0.57 -0.56
N -0.73 -2.26 -4.63
H -0.65 2.47 2.43
C -0.38 0.79 1.28
H -0.60 -1.50 -0.02
H 2.56 -0.80 2.18
H 0.79 1.03 3.85
H 1.82 -1.31 -0.14
N -0.47 -1.13 -2.01
C -0.94 -0.30 -3.12
H -1.69 0.67 3.76
H -1.03 -0.05 5.22
N -0.18 2.21 1.58
C -0.49 -0.93 -4.40
C 1.97 -0.07 1.63
C 2.11 -0.29 0.12
H -0.52 0.69 -3.05
C -0.89 -0.70 -0.70

Frequencies (harmonic, cm-1): 18, 30, 42, 77, 96, 116, 117, 129, 166, 189, 207, 213, 263, 290, 293, 305, 331, 356, 368, 370, 389, 411, 434, 443, 527, 548, 552, 554, 569, 597, 624, 665, 695, 708, 748, 785, 793, 813, 826, 854, 857, 871, 891, 908, 933, 952, 970, 994, 1013, 1030, 1044, 1050, 1066, 1071, 1081, 1100, 1110, 1144, 1162, 1178, 1194, 1203, 1214, 1235, 1253, 1266, 1277, 1288, 1296, 1315, 1326, 1345, 1361, 1373, 1377, 1383, 1387, 1402, 1406, 1421, 1426, 1430, 1454, 1486, 1492, 1501, 1508, 1508, 1513, 1514, 1519, 1540, 1656, 2998, 3002, 3014, 3025, 3026, 3036, 3040, 3061, 3069, 3078, 3086, 3103, 3107, 3116, 3116, 3141, 3512, 3523, 3599, 3625, 3740
Zero-point energy: 896.1 kJ/mol
Entropy at 298.15 K (vibrations below 60 cm^-1 counted as 60): 579.2 J/(mol K)
Rotational constants (GHz): 0.876, 0.145, 0.142

Br[C@H]1CC[C@@H](C2CC2)CC1, C9H15Br:

25
C9H15Br
C -0.03 -0.47 1.26
H -0.51 1.04 -1.81
H -1.35 2.87 -0.33
H 0.45 -2.17 -3.12
H -1.03 -0.90 1.37
H -0.17 0.63 3.12
H 2.22 -2.11 -0.57
H -1.75 0.45 -0.72
H -0.84 -1.97 -0.99
C 0.05 0.82 2.07
C 0.23 -0.22 -0.23
H 1.53 -0.81 -2.59
C -0.73 0.84 -0.76
C -0.64 2.13 0.04
H 0.68 -1.20 1.65
H -0.72 2.83 2.08
C 0.14 -1.50 -1.02
C -0.85 1.91 1.53
H 1.08 1.21 2.02
C 1.32 -2.42 -1.08
Br -2.73 1.45 1.88
H 1.26 0.16 -0.33
H 0.36 2.56 -0.08
H 1.14 -3.49 -1.08
C 0.90 -1.64 -2.30

Frequencies (harmonic, cm-1): 59, 72, 149, 163, 188, 292, 323, 323, 405, 432, 468, 472, 523, 689, 778, 792, 830, 830, 862, 896, 907, 940, 962, 978, 1013, 1047, 1051, 1073, 1087, 1096, 1112, 1138, 1171, 1175, 1201, 1219, 1224, 1228, 1272, 1301, 1314, 1328, 1354, 1378, 1386, 1393, 1394, 1439, 1473, 1475, 1487, 1488, 1502, 1519, 2979, 3010, 3014, 3034, 3036, 3081, 3084, 3092, 3093, 3115, 3138, 3142, 3146, 3224, 3238
Zero-point energy: 586.8 kJ/mol
Entropy at 298.15 K (vibrations below 60 cm^-1 counted as 60): 417.5 J/(mol K)
Rotational constants (GHz): 2.195, 0.436, 0.432